# Computed isomers (isolated molecules, 298.15 K)

## C14H11N3O (±1.2 kJ/mol)

isomer	enthalpy above the lowest of these (kJ/mol)
N#Cc1ccc(/C(Cc2ccncc2)=N/O)cc1	0
N#Cc1ccc(/C(Cc2ccncc2)=N\O)cc1	9

## C9H17NO5S2 (±3 kJ/mol)

isomer	enthalpy above the lowest of these (kJ/mol)
CS(=O)(=O)CNC(=O)[C@H](CS(C)(=O)=O)C1CC1	0
CCO[C@]1(SC=O)CCC[C@@H]1S(=O)(=O)NCO	6

## C7H8O (±0.8 kJ/mol)

isomer	enthalpy above the lowest of these (kJ/mol)
C#C/C=C(\C)[C@H]1CO1	0
C#C/C=C(/C)[C@H]1CO1	8

## C12H21N3O3 (±3 kJ/mol)

isomer	enthalpy above the lowest of these (kJ/mol)
C[C@]12C[C@H](C(N)=O)[C@H]1[C@@H](CCO)CCN2C(N)=O	0
CC(=O)N[C@]12CC[C@@]1(NC(C)=O)[C@H](O)CCCN2	43
COCCOC[C@H]1[C@@H](NC(C)=O)NCC[C@H]1C#N	141

## C5H11NO3 (±1.7 kJ/mol)

isomer	enthalpy above the lowest of these (kJ/mol)
CC(=O)NC(CO)CO	0
CCOC(=O)[C@H](O)CN	9
CN(C)[C@H](O)C(=O)CO	91
CON(C(=O)O)C(C)C	128

## C9H8N2O4 (±1 kJ/mol)

isomer	enthalpy above the lowest of these (kJ/mol)
O=[N+]([O-])/C=C/Cc1ccc([N+](=O)[O-])cc1	0
O=[N+]([O-])/C=C\Cc1ccc([N+](=O)[O-])cc1	8

## C7H6N2S2 (±2 kJ/mol)

isomer	enthalpy above the lowest of these (kJ/mol)
Sc1ccc2nc(S)[nH]c2c1	0
CSc1ccnc2nscc12	61
C#CNC(=S)Nc1cccs1	237
C#CSc1cncnc1SC	241

## C10H14O2 (±0.9 kJ/mol)

isomer	enthalpy above the lowest of these (kJ/mol)
CC(=O)C/C=C/C=C/C=C/CO	0
CC(=O)C/C=C/C=C/C=C\CO	7
CC(=O)C/C=C/C=C\C=C\CO	9
CC(=O)C/C=C/C=C\C=C/CO	15